Conformers, computed (isolated molecules, atoms numbered as in the SMILES, hydrogens last, machine-learned potential, ±0.1 kcal/mol)

CC(C)[C@@]1([C@@H](C)c2cnns2)CC[C@@H]2COC[C@H]([N+](=O)[O-])C[C@@H]21:

conformer,shape,ΔE (kcal/mol)
1,C1-C2-C4-C5 55°; C2-C4-C5-C6 48°; C4-C5-C7-C8 114°; C17-C18-N19-O20 -100°,0.00
2,C1-C2-C4-C5 178°; C2-C4-C5-C6 51°; C4-C5-C7-C8 125°; C17-C18-N19-O20 167°,0.49
3,C1-C2-C4-C5 168°; C2-C4-C5-C6 -30°; C4-C5-C7-C8 119°; C17-C18-N19-O20 -67°,1.24
4,C1-C2-C4-C5 54°; C2-C4-C5-C6 52°; C4-C5-C7-C8 -62°; C17-C18-N19-O20 -69°,1.42
5,C1-C2-C4-C5 -138°; C2-C4-C5-C6 -61°; C4-C5-C7-C8 92°; C17-C18-N19-O20 100°,1.67

CC(C)[C@@]1([C@H](C)c2cnns2)CC[C@@H]2COC[C@H]([N+](=O)[O-])C[C@H]21:

conformer,shape,ΔE (kcal/mol)
1,C1-C2-C4-C5 -51°; C2-C4-C5-C6 -61°; C4-C5-C7-C8 -98°; C17-C18-N19-O20 120°,0.00
2,C1-C2-C4-C5 -88°; C2-C4-C5-C6 -172°; C4-C5-C7-C8 -120°; C17-C18-N19-O20 -121°,1.41
3,C1-C2-C4-C5 -179°; C2-C4-C5-C6 176°; C4-C5-C7-C8 -122°; C17-C18-N19-O20 77°,2.97
4,C1-C2-C4-C5 53°; C2-C4-C5-C6 177°; C4-C5-C7-C8 -116°; C17-C18-N19-O20 -122°,3.57
5,C1-C2-C4-C5 171°; C2-C4-C5-C6 -179°; C4-C5-C7-C8 -122°; C17-C18-N19-O20 69°,5.94

CC(C)[C@@]1([C@H](C)c2cnns2)CC[C@H]2COC[C@@H]([N+](=O)[O-])C[C@@H]21:

conformer,shape,ΔE (kcal/mol)
1,C1-C2-C4-C5 61°; C2-C4-C5-C6 177°; C4-C5-C7-C8 74°; C17-C18-N19-O20 37°,0.00
2,C1-C2-C4-C5 179°; C2-C4-C5-C6 -49°; C4-C5-C7-C8 -91°; C17-C18-N19-O20 -60°,2.73
3,C1-C2-C4-C5 -172°; C2-C4-C5-C6 180°; C4-C5-C7-C8 -115°; C17-C18-N19-O20 55°,3.11
4,C1-C2-C4-C5 -178°; C2-C4-C5-C6 -53°; C4-C5-C7-C8 88°; C17-C18-N19-O20 123°,3.34
5,C1-C2-C4-C5 63°; C2-C4-C5-C6 -180°; C4-C5-C7-C8 77°; C17-C18-N19-O20 53°,3.92

CC(C)[C@@]1(C(F)(F)F)CNC[C@@H](F)[C@]1(C)C(=O)O:

conformer,shape,ΔE (kcal/mol)
1,C1-C2-C4-C5 68°; C2-C4-C5-F6 63°; C12-C14-C16-O17 134°; C14-C16-O18-H35 179°; C2 on C4 equatorial; C5 on C4 axial; F13 on C12 equatorial; C15 on C14 axial; C16 on C14 equatorial,0.00
2,C1-C2-C4-C5 -153°; C2-C4-C5-F6 -171°; C12-C14-C16-O17 -17°; C14-C16-O18-H35 180°; C2 on C4 equatorial; C5 on C4 axial; F13 on C12 equatorial; C15 on C14 axial; C16 on C14 equatorial,1.56
3,C1-C2-C4-C5 -148°; C2-C4-C5-F6 -54°; C12-C14-C16-O17 132°; C14-C16-O18-H35 179°; C2 on C4 equatorial; C5 on C4 axial; F13 on C12 equatorial; C15 on C14 axial; C16 on C14 equatorial,1.93
4,C1-C2-C4-C5 -52°; C2-C4-C5-F6 -167°; C12-C14-C16-O17 -60°; C14-C16-O18-H35 -176°; C2 on C4 equatorial; C5 on C4 axial; F13 on C12 equatorial; C15 on C14 axial; C16 on C14 equatorial,2.09
5,C1-C2-C4-C5 -147°; C2-C4-C5-F6 -50°; C12-C14-C16-O17 -54°; C14-C16-O18-H35 -177°; C2 on C4 equatorial; C5 on C4 axial; F13 on C12 equatorial; C15 on C14 axial; C16 on C14 equatorial,2.26

CC(C)[C@@]1(C(F)F)[C@@H](CN)CC[C@@H]1C(=O)Oc1cncnn1:

conformer,shape,ΔE (kcal/mol)
1,C1-C2-C4-C5 88°; C2-C4-C5-F6 -65°; C4-C8-C9-N10 -65°; C8-C9-N10-H34 -58°; C12-C13-C14-O15 -31°,0.00
2,C1-C2-C4-C5 -36°; C2-C4-C5-F6 179°; C4-C8-C9-N10 -174°; C8-C9-N10-H34 -65°; C12-C13-C14-O15 -32°,0.23
3,C1-C2-C4-C5 43°; C2-C4-C5-F6 -176°; C4-C8-C9-N10 -63°; C8-C9-N10-H34 -47°; C12-C13-C14-O15 -152°,0.84
4,C1-C2-C4-C5 -176°; C2-C4-C5-F6 83°; C4-C8-C9-N10 -173°; C8-C9-N10-H34 59°; C12-C13-C14-O15 -173°,0.85
5,C1-C2-C4-C5 47°; C2-C4-C5-F6 48°; C4-C8-C9-N10 -71°; C8-C9-N10-H34 58°; C12-C13-C14-O15 146°,0.86

CC(C)[C@@]1(C(F)F)[C@@H](CN)CC[C@H]1C(=O)Oc1cncnn1:

conformer,shape,ΔE (kcal/mol)
1,C1-C2-C4-C5 174°; C2-C4-C5-F6 55°; C4-C8-C9-N10 -174°; C8-C9-N10-H34 -175°; C12-C13-C14-O15 -161°,0.00
2,C1-C2-C4-C5 63°; C2-C4-C5-F6 62°; C4-C8-C9-N10 179°; C8-C9-N10-H34 69°; C12-C13-C14-O15 64°,1.07
3,C1-C2-C4-C5 -173°; C2-C4-C5-F6 -54°; C4-C8-C9-N10 -171°; C8-C9-N10-H34 -68°; C12-C13-C14-O15 46°,1.32
4,C1-C2-C4-C5 -51°; C2-C4-C5-F6 -169°; C4-C8-C9-N10 -177°; C8-C9-N10-H34 -61°; C12-C13-C14-O15 78°,1.90
5,C1-C2-C4-C5 51°; C2-C4-C5-F6 -80°; C4-C8-C9-N10 -61°; C8-C9-N10-H34 -64°; C12-C13-C14-O15 -136°,2.10